Relaxed molecules: calculated positions (Å); atoms in no particular order

atom	x (Å)	y (Å)	z (Å)
C1	0.115	1.283	0.536
C2	0.913	1.568	1.543
H3	-0.037	-1.005	-1.790
H4	2.767	0.776	-0.115
C5	-2.129	-2.235	1.564
C6	-1.379	1.270	0.751
H7	-1.866	1.900	0.009
C8	2.215	1.000	-1.029
O9	-2.435	-0.553	-0.425
H10	2.603	1.919	-1.462
O11	-1.726	-0.867	1.683
H12	-3.180	-2.299	1.299
H13	-1.630	1.628	1.747
H14	1.939	0.012	-2.962
C15	0.782	-0.593	-1.207
H16	0.954	-1.214	-0.327
O17	1.624	1.836	2.427
C18	-1.922	-0.130	0.579
C19	2.108	-0.256	-1.920
H20	0.165	1.455	-1.577
H21	-1.949	-2.676	2.537
C22	0.693	0.902	-0.795
H23	-1.538	-2.734	0.801
H24	2.913	-0.985	-1.866

SMILES: COC(=O)CC(=C=O)C1CCC1

---

atom	x (Å)	y (Å)	z (Å)
H1	-0.770	-2.725	1.466
N2	-0.421	-1.786	1.336
H3	-0.766	-0.719	4.840
H4	0.979	-3.060	3.494
C5	-0.552	-1.394	0.023
P6	0.226	-0.889	2.651
N7	-0.103	-0.134	-0.212
C8	0.177	2.397	-3.536
C9	1.435	-2.087	3.309
S10	-1.219	-2.451	-1.067
H11	0.236	0.341	0.616
H12	2.255	-2.203	2.602
H13	-1.979	-0.514	3.571
H14	-0.459	0.734	-4.727
C15	0.291	3.291	-4.650
C16	-0.343	0.201	-2.659
N17	0.384	4.018	-5.548
H18	-1.397	-2.140	3.986
H19	0.793	3.864	-2.089
C20	-1.111	-1.094	3.876
H21	1.840	-1.703	4.245
H22	-0.660	-0.814	-2.817
H23	0.595	2.322	-0.180
C24	-0.047	0.648	-1.372
C25	-0.229	1.079	-3.729
C26	0.477	2.843	-2.247
C27	0.365	1.974	-1.179

SMILES: CP(C)NC(=S)Nc1ccc(C#N)cc1

---

atom	x (Å)	y (Å)	z (Å)
H1	1.481	-4.011	0.942
O2	2.129	0.191	-2.606
H3	-1.038	2.732	-0.309
C4	1.406	-3.274	0.153
H5	-0.980	-1.574	-0.826
C6	1.525	0.784	-0.356
H7	-3.334	2.528	0.655
C8	-0.799	0.739	0.546
H9	-2.765	-0.352	0.899
H10	1.974	0.364	0.546
C11	0.063	-1.260	-0.739
H12	-2.655	1.823	2.132
C13	2.469	0.534	-1.498
C14	-1.085	2.254	0.672
C15	0.696	-2.019	0.390
H16	0.280	-1.868	1.381
H17	-0.496	2.834	1.379
H18	-0.267	0.694	-1.507
C19	-2.539	1.902	1.053
H20	-0.453	0.356	1.510
O21	2.133	-2.065	0.389
H22	1.508	1.869	-0.207
H23	0.568	-1.538	-1.664
H24	-2.614	0.518	-0.642
C25	-2.323	0.514	0.410
C26	0.108	0.264	-0.573
H27	3.536	0.711	-1.275
H28	1.472	-3.650	-0.861

SMILES: O=CC[C@@H](C[C@H]1CO1)C1CCC1

---

atom	x (Å)	y (Å)	z (Å)
H1	-0.374	0.403	-2.971
O2	-1.546	1.144	0.779
H3	0.162	-1.382	1.550
H4	-2.302	0.224	3.180
C5	-1.233	0.267	2.985
H6	-0.933	-0.974	-0.960
H7	2.649	-0.525	-1.986
C8	0.755	0.428	-1.148
O9	1.532	-2.728	-0.560
H10	-0.759	1.739	-1.869
C11	-0.007	-0.723	-0.441
H12	1.162	1.133	-0.423
H13	-0.742	-0.577	3.465
H14	0.730	1.774	-2.828
H15	-0.855	1.192	3.412
C16	-1.023	0.306	1.494
N17	1.744	-0.593	-1.550
N18	-0.189	-0.634	0.977
C19	1.188	-1.606	-0.831
C20	0.045	1.130	-2.277

SMILES: CC(=O)N[C@@H]1C(=O)N[C@H]1C